Vibrations (calculated, gas phase, harmonic)

**C1C[C@H]2CS[C@H]2CCN1, C7H13NS**

Frequencies (harmonic, cm-1): 62, 154, 210, 268, 281, 334, 381, 405, 499, 531, 556, 708, 749, 761, 801, 858, 883, 912, 952, 968, 1026, 1033, 1046, 1079, 1100, 1119, 1167, 1187, 1195, 1209, 1237, 1254, 1264, 1307, 1330, 1342, 1360, 1367, 1390, 1395, 1430, 1477, 1490, 1494, 1498, 1507, 1508, 2929, 2932, 3032, 3040, 3050, 3067, 3067, 3079, 3082, 3085, 3094, 3134, 3540
Zero-point energy: 123.3 kcal/mol
Entropy at 298.15 K (vibrations below 60 cm^-1 counted as 60): 376.3 J/(mol K)
Rotational constants (GHz): 2.625, 1.064, 0.822

**C1C[C@H]2CS[C@@H]2CCN1, C7H13NS**

Frequencies (harmonic, cm-1): 114, 130, 202, 269, 296, 320, 400, 433, 460, 518, 561, 708, 744, 772, 799, 841, 863, 923, 946, 963, 1013, 1037, 1057, 1090, 1111, 1126, 1168, 1178, 1188, 1215, 1230, 1264, 1272, 1309, 1332, 1337, 1368, 1377, 1388, 1404, 1427, 1483, 1486, 1489, 1497, 1502, 1509, 2945, 2968, 3028, 3030, 3036, 3061, 3066, 3076, 3080, 3087, 3091, 3136, 3565
Zero-point energy: 123.4 kcal/mol
Entropy at 298.15 K (vibrations below 60 cm^-1 counted as 60): 372.7 J/(mol K)
Rotational constants (GHz): 2.454, 1.120, 0.827

**COC(=O)CCCN[C@H]1C[C@H]1Br, C8H14BrNO2**

Frequencies (harmonic, cm-1): 23, 37, 50, 87, 112, 133, 161, 185, 221, 246, 285, 299, 332, 404, 432, 478, 539, 594, 636, 685, 749, 822, 842, 850, 902, 913, 947, 964, 1028, 1043, 1067, 1072, 1085, 1114, 1139, 1148, 1179, 1184, 1210, 1221, 1242, 1254, 1270, 1298, 1304, 1386, 1391, 1413, 1423, 1468, 1475, 1480, 1488, 1495, 1502, 1507, 1520, 1782, 2964, 3048, 3051, 3059, 3061, 3068, 3099, 3116, 3141, 3148, 3177, 3212, 3245, 3522
Zero-point energy: 137.3 kcal/mol
Entropy at 298.15 K (vibrations below 60 cm^-1 counted as 60): 488.3 J/(mol K)
Rotational constants (GHz): 0.865, 0.480, 0.416

**O=C[C@H](/C=C/O)C(=O)O, C5H6O4**

Frequencies (harmonic, cm-1): 45, 58, 81, 155, 164, 224, 326, 340, 385, 448, 556, 584, 632, 684, 742, 814, 847, 950, 966, 1037, 1114, 1150, 1176, 1230, 1242, 1316, 1344, 1374, 1407, 1434, 1737, 1781, 1832, 2966, 3048, 3185, 3198, 3764, 3822
Zero-point energy: 68.8 kcal/mol
Entropy at 298.15 K (vibrations below 60 cm^-1 counted as 60): 406.6 J/(mol K)
Rotational constants (GHz): 2.166, 1.074, 0.816

**O=C[C@H](/C=C\O)C(=O)O, C5H6O4**

Frequencies (harmonic, cm-1): 63, 94, 123, 218, 251, 299, 320, 413, 465, 572, 661, 706, 741, 778, 784, 838, 863, 962, 973, 1028, 1083, 1151, 1222, 1280, 1310, 1347, 1415, 1421, 1452, 1474, 1693, 1755, 1802, 2994, 3017, 3190, 3210, 3475, 3516
Zero-point energy: 70.0 kcal/mol
Entropy at 298.15 K (vibrations below 60 cm^-1 counted as 60): 382.5 J/(mol K)
Rotational constants (GHz): 2.659, 1.294, 0.938

**C#Cc1cncc(OC)c1, C8H7NO**

Frequencies (harmonic, cm-1): 94, 122, 132, 213, 258, 277, 364, 440, 470, 485, 521, 584, 608, 630, 665, 706, 716, 891, 910, 954, 960, 1034, 1085, 1166, 1183, 1202, 1218, 1257, 1321, 1353, 1451, 1479, 1491, 1508, 1517, 1613, 1636, 2168, 3025, 3094, 3166, 3183, 3195, 3225, 3463
Zero-point energy: 81.5 kcal/mol
Entropy at 298.15 K (vibrations below 60 cm^-1 counted as 60): 386.1 J/(mol K)
Rotational constants (GHz): 2.303, 0.996, 0.698